Reaction thermochemistry (calculated, gas phase, 298.15 K, from a machine-learned potential, ±0.6 kcal/mol)

reaction	type	heat of reaction (kcal/mol)	ΔG (kcal/mol)
CC(CCl)S(C)(=O)=O + C -> CC + CS(=O)(=O)CCCl	exchange of groups with methane	4.7	3.5
CC(CCl)S(C)(=O)=O + C -> CC(C)S(C)(=O)=O + CCl	exchange of groups with methane	2.5	0.8
CC(CCl)S(C)(=O)=O + ClCl -> CC(Cl)(CCl)S(C)(=O)=O + Cl	chlorination of a saturated carbon	-26.8	-26.1
CC(CCl)S(C)(=O)=O + ClCl -> CC(CCl)S(=O)(=O)CCl + Cl	chlorination of a saturated carbon	-22.9	-22.6
CC(CCl)S(C)(=O)=O + O -> CC(CO)S(C)(=O)=O + Cl	exchange of chlorine for hydroxyl	3.0	3.6
CC(CCl)S(C)(=O)=O -> C=C(C)S(C)(=O)=O + Cl	loss of hydrogen chloride	14.0	2.9
CC(CF)C(F)(F)F + C -> CC(C)CF + FC(F)F	exchange of groups with methane	7.9	6.4
CC(CF)C(F)(F)F + ClCl -> CC(C(F)Cl)C(F)(F)F + Cl	chlorination of a saturated carbon	-29.2	-28.3
CC(CF)C(F)(F)F + ClCl -> FCC(CCl)C(F)(F)F + Cl	chlorination of a saturated carbon	-25.6	-24.9
CC(CF)C(N)=O + O -> CC(CF)C(=O)O + N	hydrolysis of the C(=O)-N bond	1.8	1.7
CC(CF)C(N)=O + C -> CC(N)=O + CCCF	exchange of groups with methane	3.8	0.2
CC(CF)C(N)=O + C -> CCC(N)=O + CCF	exchange of groups with methane	3.6	0.4
CC(CF)C(N)=O + ClCl -> CC(C(N)=O)C(F)Cl + Cl	chlorination of a saturated carbon	-30.6	-30.2
CC(CF)C(N)=O + ClCl -> NC(=O)C(CF)CCl + Cl	chlorination of a saturated carbon	-27.6	-27.1
CC(CF)C1CC1 + C -> CC1CC1 + CCCF	exchange of groups with methane	4.7	2.6
CC(CF)C1CC1 + [H][H] -> CCCC(C)CF	opening of the three-membered ring with hydrogen	-35.3	-27.8
CC(CF)C1CC1 + C -> CC(C)C1CC1 + CF	exchange of groups with methane	6.1	4.9
CC(CF)C1CC1 + [H][H] -> CC(C)C(C)CF	opening of the three-membered ring with hydrogen	-35.6	-27.6
CC(CF)C1CC1 + ClCl -> CC(CF)C1(Cl)CC1 + Cl	chlorination of a saturated carbon	-30.0	-29.1
CC(CF)C1CC1 + ClCl -> CC(C(F)Cl)C1CC1 + Cl	chlorination of a saturated carbon	-31.8	-31.0
CC(CF)N[N+](=O)[O-] + C -> CCF + CCN[N+](=O)[O-]	exchange of groups with methane	4.0	1.9
CC(CF)N[N+](=O)[O-] + ClCl -> CC(N[N+](=O)[O-])C(F)Cl + Cl	chlorination of a saturated carbon	-30.0	-29.3
CC(CF)N[N+](=O)[O-] + ClCl -> CC(Cl)(CF)N[N+](=O)[O-] + Cl	chlorination of a saturated carbon	-27.5	-26.6
CC(CF)S(C)(=O)=O + ClCl -> CS(=O)(=O)C(CF)CCl + Cl	chlorination of a saturated carbon	-26.0	-25.4
CC(CF)S(C)(=O)=O + C -> CC + CS(=O)(=O)CCF	exchange of groups with methane	4.7	3.6
CC(CF)S(C)(=O)=O + C -> CC(C)S(C)(=O)=O + CF	exchange of groups with methane	4.8	3.4
CC(CF)S(C)(=O)=O + ClCl -> CC(CF)S(=O)(=O)CCl + Cl	chlorination of a saturated carbon	-22.9	-22.2
CC(CF)[N+](=O)[O-] + ClCl -> O=[N+]([O-])C(CF)CCl + Cl	chlorination of a saturated carbon	-25.4	-24.7
CC(CF)[N+](=O)[O-] + C -> CCF + CC[N+](=O)[O-]	exchange of groups with methane	3.0	0.7
CC(CF)[N+](=O)[O-] + 3 [H][H] -> CC(N)CF + 2 O	reduction of the nitro group with hydrogen	-105.5	-101.8
CC(CF)[N+](=O)[O-] + ClCl -> CC(C(F)Cl)[N+](=O)[O-] + Cl	chlorination of a saturated carbon	-29.1	-28.3
CC(CN(C)C)C(=O)O + ClCl -> CC(CN(C)CCl)C(=O)O + Cl	chlorination of a saturated carbon	-32.6	-32.6
CC(CN(C)C)C(=O)O -> CCCN(C)C + O=C=O	loss of carbon dioxide	-3.2	-14.7
CC(CN(C)C)C(=O)O + C -> CC(=O)O + CCCN(C)C	exchange of groups with methane	5.9	2.4
CC(CN(C)C)C(=O)O + CN -> CNC(=O)C(C)CN(C)C + O	condensation of the acid with methylamine	-6.7	-6.4
CC(CN(C)C)C(=O)O + C -> CC(C)CN(C)C + O=CO	exchange of groups with methane	11.4	8.8
CC(CN(C)C)C(=O)O + ClCl -> CN(C)CC(C)(Cl)C(=O)O + Cl	chlorination of a saturated carbon	-27.5	-26.5
CC(CN(C)C)C(=O)O + CO -> COC(=O)C(C)CN(C)C + O	esterification with methanol	-3.2	-2.7